Calculated bonds broken and formed (isolated molecules, 298.15 K, bond dissociation enthalpies in kJ/mol, machine-learned potential, ±2 kJ/mol)

CC(=O)NC1CC1C + hydrogen fluoride, F → CC1CC1F + acetamide, CC(N)=O: ΔH 38 kJ/mol
  broken: C-N in CC(=O)NC1CC1C 436, F-H in hydrogen fluoride, F 570
  formed: C-F in CC1CC1F 501, N-H in acetamide, CC(N)=O 467

COCc1ncno1 + water, O → methanol, CO + OCc1ncno1: ΔH 16 kJ/mol
  broken: C-O in COCc1ncno1 357, O-H in water, O 496
  formed: C-O in methanol, CO 384, O-H in OCc1ncno1 453

C#CCC(C)C=O + methane, C → ethane, CC + C#CCCC=O: ΔH 14 kJ/mol
  broken: C-C in C#CCC(C)C=O 338, C-H in methane, C 438
  formed: C-C in ethane, CC 377, C-H in C#CCCC=O 385